Computed reaction energies (isolated molecules, 298.15 K, ±0.7 kcal/mol)

| reaction | type | reaction enthalpy (kcal/mol) |
| --- | --- | --- |
| CSc1cccc(OCC(=O)O)c1 = COc1cccc(SC)c1 + O=C=O | loss of carbon dioxide | -8.8 |
| CSc1cccc(OCC(=O)O)c1 + ClCl = O=C(O)COc1cccc(SCCl)c1 + Cl | chlorination of a saturated carbon | -26.8 |
| CSc1cccc(OCC(=O)O)c1 + CN = CNC(=O)COc1cccc(SC)c1 + O | condensation of the acid with methylamine | -11.1 |
| CSc1cccc(OCC(=O)O)c1 + C = CC(=O)O + COc1cccc(SC)c1 | exchange of groups with methane | 0.3 |
| CC(=O)c1cc(C(F)(F)F)on1 + NO = CC(=NO)c1cc(C(F)(F)F)on1 + O | oxime formation | -13.0 |
| CC(=O)c1cc(C(F)(F)F)on1 + C = CC(=O)c1cc(C)on1 + FC(F)F | exchange of groups with methane | -3.9 |
| CC(=O)c1cc(C(F)(F)F)on1 + ClCl = O=C(CCl)c1cc(C(F)(F)F)on1 + Cl | chlorination of a saturated carbon | -22.8 |
| CC(=O)c1cc(C(F)(F)F)on1 + [H][H] = CC(O)c1cc(C(F)(F)F)on1 | hydrogenation of the C=O bond | -14.6 |
| CC(CC(N)=O)OC(=O)CN + O = CC(O)CC(N)=O + NCC(=O)O | hydrolysis of the C(=O)-O bond | 1.7 |
| CC(CC(N)=O)OC(=O)CN + C = CC(CC(N)=O)OC=O + CCN | exchange of groups with methane | 10.0 |
| CC(CC(N)=O)OC(=O)CN + ClCl = CC(CC(N)=O)OC(=O)C(N)Cl + Cl | chlorination of a saturated carbon | -31.4 |
| CC(CC(N)=O)OC(=O)CN + ClCl = CC(OC(=O)CN)C(Cl)C(N)=O + Cl | chlorination of a saturated carbon | -26.2 |